Conformers (calculated, isolated molecules, atoms numbered as in the SMILES, hydrogens last, from a machine-learned potential, ±0.4 kJ/mol):

**CSc1ncc(C(N)=O)cn1**

conformer: shape, ΔE (kJ/mol)
- 1: C1-S2-C3-N4 0°; C5-C6-C7-N8 -168°; C6-C7-N8-H16 21°, 0.0
- 2: C1-S2-C3-N4 0°; C5-C6-C7-N8 19°; C6-C7-N8-H16 23°, 0.7

**CC#CC(C)(C)CC**

- 1: C3-C4-C7-C8 61°, 0.0
- 2: C3-C4-C7-C8 180°, 3.9

**SC1=C[C@@H]2CC[C@H]1C2**

- 1: H9-S1-C2-C3 -152°, 0.0
- 2: H9-S1-C2-C3 3°, 1.9

**C[C@@H](C=O)CCCl**

- 1: C1-C2-C3-O4 118°; C1-C2-C5-C6 171°; C2-C5-C6-Cl7 -64°, 0.0
- 2: C1-C2-C3-O4 2°; C1-C2-C5-C6 62°; C2-C5-C6-Cl7 61°, 3.5
- 3: C1-C2-C3-O4 119°; C1-C2-C5-C6 170°; C2-C5-C6-Cl7 -175°, 4.9
- 4: C1-C2-C3-O4 -125°; C1-C2-C5-C6 172°; C2-C5-C6-Cl7 179°, 7.3
- 5: C1-C2-C3-O4 -15°; C1-C2-C5-C6 -50°; C2-C5-C6-Cl7 -63°, 7.6